# Bond strengths of CC(C)(C)C(O)C(=O)OCC#N (computed, isolated molecules, 298.15 K, some bonds left out, ±0.5 kcal/mol)

bond  radicals formed                                  bond dissociation enthalpy (kcal/mol)
C-C   methyl radical, [CH3] + C[C](C)C(O)C(=O)OCC#N    86.8
C-C   tert-butyl radical, C[C](C)C + N#CCOC(=O)[CH]O   72.5
C-O   CC(C)(C)[CH]C(=O)OCC#N + hydroxyl radical, [OH]  89.6
C-C   CC(C)(C)[CH]O + N#CCO[C]=O                       91.9
C-O   CC(C)(C)C(O)[C]=O + N#CC[O]                      100.1
C-C   [CH2]OC(=O)C(O)C(C)(C)C + [C]#N                  114.4
C-H   [CH2]C(C)(C)C(O)C(=O)OCC#N + hydrogen atom, [H]  101.9
C-H   CC(C)(C)[C](O)C(=O)OCC#N + hydrogen atom, [H]    84.9
O-H   CC(C)(C)C([O])C(=O)OCC#N + hydrogen atom, [H]    108.5
C-H   CC(C)(C)C(O)C(=O)O[CH]C#N + hydrogen atom, [H]   91.4